Calculated vibrations (isolated molecules, harmonic):

**C[C@@H]1C=CCCC1, C7H12**

Harmonic vibrations (cm^-1): 113, 238, 271, 287, 335, 443, 462, 538, 678, 729, 796, 874, 880, 913, 982, 988, 994, 1009, 1084, 1093, 1129, 1137, 1169, 1238, 1254, 1288, 1328, 1347, 1378, 1384, 1390, 1408, 1433, 1483, 1493, 1502, 1504, 1507, 1699, 2992, 3015, 3016, 3029, 3030, 3063, 3074, 3085, 3106, 3110, 3140, 3166
Zero-point energy: 458 kJ/mol
Entropy at 298.15 K (vibrations below 60 cm^-1 counted as 60): 337.4 J/(mol K)
Rotational constants (GHz): 4.538, 2.320, 1.690

**N[C@@H]1CC[C@@H](C2CCC2)C1=O, C9H15NO**

Harmonic vibrations (cm^-1): 40, 65, 112, 132, 187, 238, 265, 292, 316, 360, 399, 498, 553, 569, 648, 720, 742, 789, 814, 855, 903, 912, 930, 938, 958, 965, 989, 1004, 1040, 1086, 1103, 1116, 1159, 1181, 1193, 1204, 1209, 1231, 1243, 1258, 1260, 1270, 1287, 1294, 1307, 1316, 1343, 1364, 1394, 1404, 1482, 1490, 1499, 1510, 1517, 1650, 1795, 2931, 3003, 3033, 3038, 3050, 3055, 3066, 3068, 3110, 3112, 3116, 3125, 3138, 3498, 3597
Zero-point energy: 606 kJ/mol
Entropy at 298.15 K (vibrations below 60 cm^-1 counted as 60): 425.9 J/(mol K)
Rotational constants (GHz): 2.426, 0.677, 0.552

**C#CC[C@@H](N)CC(C)=O, C7H11NO**

Harmonic vibrations (cm^-1): 40, 70, 98, 112, 124, 198, 287, 336, 339, 365, 391, 449, 486, 538, 628, 645, 656, 826, 838, 869, 924, 964, 966, 998, 1030, 1098, 1166, 1194, 1197, 1260, 1292, 1301, 1367, 1396, 1399, 1434, 1448, 1472, 1475, 1487, 1661, 1771, 2175, 2999, 3023, 3042, 3046, 3070, 3090, 3116, 3165, 3463, 3497, 3580
Zero-point energy: 442 kJ/mol
Entropy at 298.15 K (vibrations below 60 cm^-1 counted as 60): 422.4 J/(mol K)
Rotational constants (GHz): 4.680, 0.727, 0.674

**CP(C)[C@@]12CC[C@@]1(C(F)(F)F)C[C@@H](C(C)(C)C)C2, C14H24F3P**

Harmonic vibrations (cm^-1): 39, 57, 79, 106, 119, 153, 168, 177, 223, 228, 238, 250, 269, 285, 292, 300, 302, 305, 322, 328, 343, 348, 360, 380, 396, 441, 453, 492, 509, 539, 561, 578, 623, 658, 687, 695, 714, 730, 777, 816, 832, 837, 849, 875, 904, 909, 919, 938, 949, 951, 959, 965, 995, 1014, 1020, 1046, 1054, 1081, 1091, 1114, 1136, 1160, 1174, 1191, 1194, 1213, 1227, 1240, 1245, 1250, 1255, 1267, 1284, 1305, 1308, 1318, 1333, 1342, 1399, 1403, 1417, 1437, 1468, 1470, 1477, 1478, 1482, 1485, 1491, 1501, 1505, 1510, 1512, 1514, 1520, 1523, 3021, 3023, 3028, 3028, 3030, 3055, 3066, 3093, 3095, 3098, 3098, 3100, 3103, 3106, 3107, 3111, 3114, 3114, 3127, 3127, 3130, 3134, 3161, 3198
Zero-point energy: 945 kJ/mol
Entropy at 298.15 K (vibrations below 60 cm^-1 counted as 60): 573.5 J/(mol K)
Rotational constants (GHz): 0.442, 0.389, 0.254

**CP(C)[C@@]12CC[C@]1(C(F)(F)F)C[C@@H](C(C)(C)C)C2, C14H24F3P**

Harmonic vibrations (cm^-1): 30, 45, 62, 69, 83, 117, 133, 149, 192, 205, 213, 220, 237, 243, 257, 267, 270, 275, 295, 312, 322, 326, 346, 366, 380, 401, 451, 480, 496, 516, 558, 580, 613, 624, 688, 724, 738, 757, 796, 826, 856, 868, 885, 888, 916, 931, 949, 949, 955, 960, 965, 978, 985, 1004, 1033, 1037, 1047, 1104, 1120, 1139, 1171, 1180, 1192, 1211, 1226, 1237, 1253, 1257, 1267, 1284, 1291, 1292, 1305, 1316, 1321, 1331, 1356, 1394, 1400, 1401, 1405, 1431, 1466, 1473, 1476, 1480, 1483, 1485, 1490, 1490, 1494, 1496, 1503, 1514, 1515, 1525, 2996, 3022, 3025, 3029, 3033, 3034, 3048, 3051, 3053, 3074, 3096, 3098, 3100, 3103, 3104, 3108, 3109, 3112, 3113, 3116, 3117, 3125, 3138, 3142
Zero-point energy: 943 kJ/mol
Entropy at 298.15 K (vibrations below 60 cm^-1 counted as 60): 599.7 J/(mol K)
Rotational constants (GHz): 0.489, 0.316, 0.251